## Proton affinities, computed (gas phase, 298.15 K, from a machine-learned potential, ±2 kJ/mol)

### C#Cc1cc(S(C)(=O)=O)[nH]n1

ion formed                     atom  proton affinity (kJ/mol)
C#Cc1cc(S(C)(=O)=O)[nH][nH+]1  N     860.5
C#Cc1cc(S(C)(=O)=[OH+])[nH]n1  O     783.6

### C=C(C)c1cc(B(O)O)[nH]n1

ion formed                    atom  proton affinity (kJ/mol)
C=C(C)c1cc(B(O)O)[nH][nH+]1   N     928.0
C=C(C)c1cc(B(O)[OH2+])[nH]n1  O     736.7

### C=C(C)c1cc(C2CC2)[nH]n1

ion formed                   atom  proton affinity (kJ/mol)
C=C(C)c1cc(C2CC2)[nH][nH+]1  N     942.4

### C=C(C)c1cc[nH]n1

ion formed            atom  proton affinity (kJ/mol)
C=C(C)c1cc[nH][nH+]1  N     914.0

### C=C(C)c1ccn[nH]1

ion formed            atom  proton affinity (kJ/mol)
C=C(C)c1cc[nH+][nH]1  N     918.3

### C=CCc1cc(-c2ccc(OC)cc2)n[nH]1

ion formed                         atom  proton affinity (kJ/mol)
C=CCc1cc(-c2ccc(OC)cc2)[nH+][nH]1  N     955.3
C=CCc1cc(-c2ccc([OH+]C)cc2)n[nH]1  O     808.2

### C=CCc1cc(-c2ccc([N+](=O)[O-])cc2)[nH]n1

ion formed                                   atom  proton affinity (kJ/mol)
C=CCc1cc(-c2ccc([N+](=O)[O-])cc2)[nH][nH+]1  N     914.9

### C=CCc1cc(-c2cccs2)[nH]n1

ion formed                    atom  proton affinity (kJ/mol)
C=CCc1cc(-c2cccs2)[nH][nH+]1  N     942.0

### C=CCc1cc(O)[nH]n1

ion formed              atom  proton affinity (kJ/mol)
C=CCc1cc(O)[nH][nH+]1   N     936.3
C=CCc1cc([OH2+])[nH]n1  O     690.1

### C=CCc1cc[nH]n1

ion formed          atom  proton affinity (kJ/mol)
C=CCc1cc[nH][nH+]1  N     922.5

### C=Cc1cc(-c2ccc(Cl)cc2)[nH]n1

ion formed                        atom  proton affinity (kJ/mol)
C=Cc1cc(-c2ccc(Cl)cc2)[nH][nH+]1  N     921.9

### C=Cc1cc(-c2ccccc2)[nH]n1

ion formed                    atom  proton affinity (kJ/mol)
C=Cc1cc(-c2ccccc2)[nH][nH+]1  N     930.9